## Calculated bond strengths (isolated molecules, 298.15 K, from a machine-learned potential, ±0.5 kcal/mol)

### C[Si](C)(C)C1C=C(F)C1

bond,radicals formed,bond dissociation enthalpy (kcal/mol)
C-F,C[Si](C)(C)C1C=[C]C1 + fluorine atom ([F]),126.7
C-H,C[Si](C)(C)C1[C]=C(F)C1 + hydrogen atom ([H]),114.8
C-H,[CH2][Si](C)(C)C1C=C(F)C1 + hydrogen atom ([H]),101.2
C-Si,methyl radical ([CH3]) + C[Si](C)C1C=C(F)C1,92.7
C-H,C[Si](C)(C)C1[CH]C(F)=C1 + hydrogen atom ([H]),91.4
C-H,C[Si](C)(C)[C]1C=C(F)C1 + hydrogen atom ([H]),88.6
C-Si,C[Si](C)C + FC1=C[CH]C1,84.1

### C[Si](C)(C)C1C=C(OC(F)(F)F)C1

bond,radicals formed,bond dissociation enthalpy (kcal/mol)
C-F,C[Si](C)(C)C1C=C(O[C](F)F)C1 + fluorine atom ([F]),127.8
C-H,C[Si](C)(C)C1[C]=C(OC(F)(F)F)C1 + hydrogen atom ([H]),114.8
C-O,C[Si](C)(C)C1C=[C]C1 + [O]C(F)(F)F,112.8
C-H,[CH2][Si](C)(C)C1C=C(OC(F)(F)F)C1 + hydrogen atom ([H]),101.2
C-Si,methyl radical ([CH3]) + C[Si](C)C1C=C(OC(F)(F)F)C1,92.7
C-H,C[Si](C)(C)C1[CH]C(OC(F)(F)F)=C1 + hydrogen atom ([H]),91.7
C-H,C[Si](C)(C)[C]1C=C(OC(F)(F)F)C1 + hydrogen atom ([H]),88.4
C-Si,C[Si](C)C + FC(F)(F)OC1=C[CH]C1,83.8
C-O,C[Si](C)(C)C1C=C([O])C1 + F[C](F)F,71.6

### C[Si](C)(C)C1C=CC1

bond,radicals formed,bond dissociation enthalpy (kcal/mol)
C-H,C[Si](C)(C)C1C=[C]C1 + hydrogen atom ([H]),111.0
C-H,C[Si](C)(C)C1[C]=CC1 + hydrogen atom ([H]),110.9
C-H,[CH2][Si](C)(C)C1C=CC1 + hydrogen atom ([H]),101.1
C-Si,methyl radical ([CH3]) + C[Si](C)C1C=CC1,92.6
C-H,C[Si](C)(C)C1[CH]C=C1 + hydrogen atom ([H]),90.1
C-H,C[Si](C)(C)[C]1C=CC1 + hydrogen atom ([H]),87.2
C-Si,C[Si](C)C + [CH]1C=CC1,81.0

### Cc1ccc(C2=CC(c3ccccc3)C2)cc1

bond,radicals formed,bond dissociation enthalpy (kcal/mol)
C-C,Cc1cc[c]cc1 + [C]1=CC(c2ccccc2)C1,121.1
C-H,Cc1c[c]c(C2=CC(c3ccccc3)C2)cc1 + hydrogen atom ([H]),112.8
C-H,Cc1ccc(C2=CC(c3cc[c]cc3)C2)cc1 + hydrogen atom ([H]),112.8
C-H,Cc1ccc(C2=CC(c3[c]cccc3)C2)cc1 + hydrogen atom ([H]),112.6
C-H,Cc1[c]cc(C2=CC(c3ccccc3)C2)cc1 + hydrogen atom ([H]),112.5
C-H,Cc1ccc(C2=CC(c3c[c]ccc3)C2)cc1 + hydrogen atom ([H]),112.3
C-H,Cc1ccc(C2=[C]C(c3ccccc3)C2)cc1 + hydrogen atom ([H]),111.6
C-C,methyl radical ([CH3]) + [c]1ccc(C2=CC(c3ccccc3)C2)cc1,103.4
C-H,Cc1ccc(C2=CC(c3ccccc3)[CH]2)cc1 + hydrogen atom ([H]),91.9
C-C,Cc1ccc(C2=C[CH]C2)cc1 + phenyl radical ([c]1ccccc1),90.0
C-H,[CH2]c1ccc(C2=CC(c3ccccc3)C2)cc1 + hydrogen atom ([H]),88.0
C-H,Cc1ccc(C2=C[C](c3ccccc3)C2)cc1 + hydrogen atom ([H]),77.4

### Cc1ccc(C2=CCC2)cc1

bond,radicals formed,bond dissociation enthalpy (kcal/mol)
C-C,Cc1cc[c]cc1 + [C]1=CCC1,120.6
C-H,Cc1c[c]c(C2=CCC2)cc1 + hydrogen atom ([H]),112.7
C-H,Cc1[c]cc(C2=CCC2)cc1 + hydrogen atom ([H]),112.4
C-H,Cc1ccc(C2=[C]CC2)cc1 + hydrogen atom ([H]),111.5
C-C,methyl radical ([CH3]) + [c]1ccc(C2=CCC2)cc1,103.4
C-H,Cc1ccc(C2=CC[CH]2)cc1 + hydrogen atom ([H]),92.0
C-H,[CH2]c1ccc(C2=CCC2)cc1 + hydrogen atom ([H]),87.9
C-H,Cc1ccc(C2=C[CH]C2)cc1 + hydrogen atom ([H]),86.1

### ClCC1=CCC1

bond,radicals formed,bond dissociation enthalpy (kcal/mol)
C-H,ClCC1=[C]CC1 + hydrogen atom ([H]),111.9
C-C,[CH2]Cl + [C]1=CCC1,101.9
C-H,ClCC1=CC[CH]1 + hydrogen atom ([H]),92.7
C-H,ClCC1=C[CH]C1 + hydrogen atom ([H]),90.6
C-H,Cl[CH]C1=CCC1 + hydrogen atom ([H]),83.8
C-Cl,chlorine atom ([Cl]) + [CH2]C1=CCC1,69.0